Dissociation curves of NN and C1=CCC=C1, N···C (computed, isolated molecules, molecules kept rigid in the shapes that they have in contact, zero with the same shapes far apart, ±0.004 eV)

distance (Å),energy (eV)
3.17,-0.069
3.37,-0.144
3.57,-0.161
3.77,-0.152
3.97,-0.132
4.27,-0.101
4.57,-0.075
5.07,-0.046
5.57,-0.029
6.57,-0.012
7.57,-0.007
9.57,-0.002